Computed geometry and vibrations (isolated molecules, Å, at the energy minimum)

C[Si](C)(C)c1cc(NN)cc2cc(S(N)(=O)=O)ncc12, C12H18N4O2SSi

Harmonic vibrations (cm^-1): 34, 38, 49, 82, 84, 96, 119, 126, 138, 150, 166, 186, 196, 204, 206, 210, 243, 258, 263, 278, 300, 321, 342, 354, 366, 407, 440, 461, 481, 514, 528, 554, 562, 604, 627, 634, 642, 683, 690, 697, 702, 706, 712, 771, 776, 798, 803, 845, 851, 864, 867, 879, 896, 902, 918, 931, 956, 991, 1028, 1103, 1115, 1164, 1194, 1210, 1251, 1277, 1290, 1295, 1301, 1308, 1331, 1334, 1378, 1420, 1429, 1445, 1457, 1458, 1460, 1462, 1469, 1472, 1479, 1490, 1532, 1600, 1612, 1636, 1652, 1695, 3028, 3030, 3031, 3108, 3109, 3111, 3115, 3122, 3122, 3162, 3182, 3197, 3206, 3452, 3525, 3560, 3613, 3637
Zero-point energy: 785 kJ/mol
Entropy at 298.15 K (vibrations below 60 cm^-1 counted as 60): 637.2 J/(mol K)
Rotational constants (GHz): 0.387, 0.175, 0.129

38
C[Si](C)(C)c1cc(NN)cc2cc(S(N)(=O)=O)ncc12
C 3.9387 0.9960 0.1797
Si 2.5863 -0.0317 -0.5964
C 2.9350 -1.8306 -0.2287
C 2.5716 0.2866 -2.4363
C 0.9374 0.4878 0.1671
C 0.9375 1.4866 1.1098
C -0.2486 1.9492 1.7509
N -0.1187 2.9881 2.6538
N -1.1360 3.2713 3.5785
C -1.4602 1.3848 1.4256
C -1.5120 0.3597 0.4554
C -2.7333 -0.2487 0.0810
C -2.7062 -1.2278 -0.8717
S -4.2215 -1.9604 -1.4381
N -3.9293 -3.5638 -1.5018
O -5.2008 -1.7494 -0.4229
O -4.4261 -1.5287 -2.7785
N -1.5942 -1.6911 -1.4845
C -0.4570 -1.1311 -1.1312
C -0.3281 -0.0950 -0.1759
H 3.8112 2.0611 -0.0165
H 3.9950 0.8495 1.2591
H 4.9002 0.6977 -0.2413
H 3.9285 -2.0957 -0.5949
H 2.9175 -2.0123 0.8468
H 2.2196 -2.5095 -0.6914
H 2.4007 1.3449 -2.6382
H 3.5346 0.0151 -2.8722
H 1.7995 -0.2773 -2.9586
H 1.8685 1.9625 1.3954
H 0.7921 3.0796 3.0697
H -1.8530 3.8132 3.1152
H -1.5586 2.4091 3.9090
H -2.3794 1.7183 1.8855
H -3.6702 0.0470 0.5314
H -3.1608 -3.7728 -2.1253
H -3.8058 -3.9677 -0.5840
H 0.4264 -1.5142 -1.6258

C[Si](C)(C)c1cc(NN)ccc1[N+](=O)[O-], C9H15N3O2Si

Harmonic vibrations (cm^-1): 24, 57, 81, 84, 108, 114, 135, 159, 173, 177, 231, 241, 243, 253, 263, 279, 314, 340, 353, 378, 453, 499, 566, 576, 584, 636, 670, 689, 693, 704, 713, 723, 767, 773, 795, 837, 848, 869, 870, 874, 893, 898, 950, 982, 1068, 1148, 1179, 1186, 1279, 1290, 1290, 1296, 1324, 1334, 1359, 1382, 1403, 1457, 1465, 1468, 1468, 1478, 1485, 1503, 1520, 1577, 1627, 1648, 1694, 3022, 3030, 3030, 3099, 3101, 3103, 3108, 3149, 3150, 3182, 3209, 3232, 3460, 3566, 3615
Zero-point energy: 627 kJ/mol
Entropy at 298.15 K (vibrations below 60 cm^-1 counted as 60): 547.7 J/(mol K)
Rotational constants (GHz): 0.728, 0.400, 0.283

30
C[Si](C)(C)c1cc(NN)ccc1[N+](=O)[O-]
C -1.5466 -1.7342 -2.1586
Si -0.1027 -1.6216 -0.9823
C 0.2571 -3.2030 -0.0596
C 1.4019 -1.3151 -2.0649
C -0.2140 -0.1077 0.1738
C 0.7553 0.8796 0.0214
C 0.7960 2.0456 0.8046
N 1.8242 2.9461 0.6003
N 1.7274 4.2761 1.0393
C -0.1740 2.2378 1.7891
C -1.1557 1.2773 1.9682
C -1.1666 0.1404 1.1761
N -2.2379 -0.8175 1.4256
O -2.2548 -1.8360 0.7415
O -3.0614 -0.5673 2.2935
H -1.6833 -0.7866 -2.6826
H -1.3310 -2.4945 -2.9124
H -2.4796 -1.9946 -1.6662
H 1.0524 -3.0445 0.6710
H 0.6114 -3.9547 -0.7679
H -0.6112 -3.5997 0.4593
H 1.5018 -2.1576 -2.7526
H 2.3300 -1.2526 -1.4945
H 1.3102 -0.4134 -2.6726
H 1.5234 0.7589 -0.7312
H 2.2688 2.8876 -0.2994
H 0.7794 4.6195 0.9252
H 1.9628 4.3150 2.0212
H -0.1635 3.1172 2.4151
H -1.9198 1.3994 2.7197

C[Si](C)(C)c1cc(NS(=O)(=O)c2nnco2)ccn1, C10H14N4O3SSi

Harmonic vibrations (cm^-1): 14, 19, 30, 48, 82, 88, 125, 138, 144, 152, 167, 176, 180, 192, 194, 234, 249, 252, 295, 320, 351, 376, 397, 409, 444, 526, 551, 587, 632, 642, 652, 670, 681, 704, 710, 717, 741, 752, 768, 781, 844, 866, 868, 869, 869, 883, 900, 960, 969, 982, 993, 997, 1006, 1113, 1122, 1164, 1204, 1223, 1240, 1277, 1286, 1287, 1294, 1309, 1321, 1352, 1442, 1456, 1462, 1462, 1468, 1471, 1477, 1480, 1493, 1538, 1555, 1620, 1626, 3025, 3029, 3030, 3108, 3109, 3112, 3113, 3120, 3122, 3175, 3183, 3233, 3302, 3562
Zero-point energy: 641 kJ/mol
Entropy at 298.15 K (vibrations below 60 cm^-1 counted as 60): 610.8 J/(mol K)
Rotational constants (GHz): 0.552, 0.189, 0.165

33
C[Si](C)(C)c1cc(NS(=O)(=O)c2nnco2)ccn1
C -3.0703 0.7564 1.5342
Si -1.9156 -0.6968 1.6890
C -2.8732 -2.2734 1.9505
C -0.6860 -0.4253 3.0683
C -0.9680 -0.8573 0.0645
C 0.4207 -0.7746 -0.0300
C 1.0297 -0.8992 -1.2734
N 2.4510 -0.8545 -1.3647
S 3.2196 0.2430 -2.2790
O 4.6092 0.0451 -2.0804
O 2.6272 0.2934 -3.5649
C 2.7984 1.7685 -1.4765
N 2.4254 1.9000 -0.2514
N 2.2451 3.2772 -0.0634
C 2.5290 3.8194 -1.1949
O 2.8896 2.9309 -2.1517
C 0.2412 -1.0975 -2.3957
C -1.1371 -1.1501 -2.2108
N -1.7417 -1.0400 -1.0289
H -3.6962 0.8563 2.4222
H -2.5160 1.6865 1.4048
H -3.7211 0.6266 0.6693
H -3.4974 -2.2103 2.8431
H -3.5200 -2.4634 1.0938
H -2.2052 -3.1279 2.0654
H -1.2043 -0.3161 4.0222
H -0.0974 0.4795 2.9080
H 0.0022 -1.2668 3.1641
H 1.0213 -0.5905 0.8514
H 2.9365 -0.9928 -0.4878
H 2.5090 4.8611 -1.4563
H 0.6783 -1.2067 -3.3755
H -1.7839 -1.3007 -3.0657

C[Si](C)(C)c1cc(O)c(/N=C\[C@H]2CC[C@](F)(C(F)F)C2)c(O)c1, C16H22F3NO2Si

Harmonic vibrations (cm^-1): 10, 11, 26, 38, 44, 79, 82, 98, 119, 129, 154, 158, 170, 181, 185, 189, 194, 202, 225, 240, 246, 264, 277, 310, 323, 334, 345, 346, 368, 411, 452, 486, 503, 519, 527, 535, 550, 582, 596, 607, 631, 637, 666, 676, 693, 702, 704, 727, 770, 773, 786, 806, 840, 844, 854, 863, 865, 877, 900, 915, 934, 944, 988, 1021, 1048, 1064, 1079, 1093, 1117, 1123, 1127, 1188, 1192, 1197, 1217, 1230, 1268, 1273, 1276, 1286, 1288, 1295, 1308, 1310, 1320, 1333, 1337, 1359, 1368, 1381, 1384, 1430, 1435, 1457, 1459, 1460, 1468, 1469, 1471, 1478, 1478, 1486, 1505, 1542, 1620, 1664, 1707, 3026, 3026, 3028, 3047, 3065, 3076, 3080, 3100, 3106, 3108, 3109, 3111, 3111, 3113, 3115, 3120, 3129, 3146, 3149, 3178, 3718, 3836
Zero-point energy: 943 kJ/mol
Entropy at 298.15 K (vibrations below 60 cm^-1 counted as 60): 697.5 J/(mol K)
Rotational constants (GHz): 0.421, 0.105, 0.094

45
C[Si](C)(C)c1cc(O)c(/N=C\[C@H]2CC[C@](F)(C(F)F)C2)c(O)c1
C 2.6972 -4.0362 -0.3179
Si 2.6283 -2.8162 -1.7310
C 2.5712 -3.7261 -3.3603
C 4.1334 -1.7106 -1.6845
C 1.0904 -1.7587 -1.5622
C 0.7275 -0.8831 -2.5907
C -0.3969 -0.0817 -2.4641
O -0.7529 0.7364 -3.4849
C -1.1697 -0.0934 -1.2957
N -2.3326 0.7060 -1.3136
C -2.5821 1.5398 -0.3826
C -1.7501 1.9154 0.8000
C -1.3607 3.4021 0.7650
C -0.9897 3.6756 2.2194
C -2.0948 2.9682 2.9891
F -3.1760 3.8464 3.1024
C -1.7278 2.6166 4.4155
F -0.6378 1.8055 4.4133
F -2.7365 1.9322 5.0024
C -2.5087 1.7660 2.1342
C -0.8280 -0.9924 -0.2857
O -1.6375 -1.0403 0.8167
C 0.2903 -1.8096 -0.4173
H 1.8202 -4.6847 -0.3056
H 2.7608 -3.5316 0.6473
H 3.5786 -4.6725 -0.4134
H 3.4703 -4.3282 -3.5012
H 2.5021 -3.0312 -4.1982
H 1.7077 -4.3903 -3.4084
H 4.1034 -0.9757 -2.4899
H 5.0511 -2.2911 -1.7935
H 4.1871 -1.1666 -0.7407
H 1.2970 -0.8172 -3.5088
H -1.6220 1.0966 -3.2612
H -3.5124 2.1004 -0.4856
H -0.8425 1.3152 0.8255
H -0.5536 3.6054 0.0646
H -2.2225 4.0104 0.4813
H -0.0334 3.2063 2.4535
H -0.9403 4.7298 2.4839
H -1.5107 3.4955 5.0211
H -2.2834 0.8189 2.6160
H -3.5879 1.8180 1.9917
H -1.3563 -1.7782 1.3625
H 0.5300 -2.4916 0.3916

C[Si](C)(C)c1cc(Oc2nnno2)nnn1, C7H10N6O2Si

Harmonic vibrations (cm^-1): 6, 24, 52, 62, 85, 131, 152, 167, 172, 178, 189, 193, 203, 240, 261, 319, 336, 371, 391, 429, 583, 626, 634, 676, 684, 709, 714, 715, 736, 762, 769, 773, 801, 810, 870, 872, 874, 919, 920, 995, 1004, 1027, 1052, 1129, 1140, 1213, 1291, 1293, 1300, 1329, 1349, 1414, 1445, 1456, 1461, 1461, 1468, 1471, 1479, 1542, 1589, 1617, 3028, 3032, 3033, 3112, 3112, 3116, 3117, 3123, 3125, 3243
Zero-point energy: 478 kJ/mol
Entropy at 298.15 K (vibrations below 60 cm^-1 counted as 60): 548.1 J/(mol K)
Rotational constants (GHz): 0.883, 0.261, 0.217

26
C[Si](C)(C)c1cc(Oc2nnno2)nnn1
C 0.7574 -0.9573 -2.9637
Si 0.3009 0.4377 -1.8235
C 1.1483 2.0213 -2.3045
C -1.5458 0.6472 -1.6922
C 0.9475 -0.0233 -0.0986
C 0.1586 -0.1454 1.0379
C 0.8545 -0.4852 2.1798
O 0.3130 -0.6207 3.4482
C -0.9763 -0.8014 3.6378
N -1.9479 -0.9773 2.7925
N -3.0426 -1.1358 3.6090
N -2.7556 -1.0595 4.8198
O -1.3442 -0.8288 4.9021
N 2.1585 -0.6774 2.2162
N 2.8607 -0.5498 1.1002
N 2.2813 -0.2319 -0.0375
H 1.8337 -1.1273 -2.9361
H 0.4734 -0.7268 -3.9913
H 0.2601 -1.8839 -2.6761
H 0.8906 2.8334 -1.6240
H 0.8649 2.3245 -3.3132
H 2.2299 1.8884 -2.2788
H -1.9635 0.8973 -2.6686
H -2.0324 -0.2682 -1.3522
H -1.8161 1.4509 -1.0058
H -0.9088 -0.0006 1.0226

C[Si](C)(C)c1cc(S(=O)(=O)C[Si](C)(C)c2ccnc(CN)n2)co1, C15H25N3O3SSi2

Harmonic vibrations (cm^-1): 23, 34, 48, 50, 61, 69, 74, 79, 89, 96, 109, 127, 142, 149, 151, 158, 160, 163, 175, 177, 187, 191, 203, 204, 213, 217, 232, 266, 278, 289, 303, 317, 340, 342, 383, 408, 427, 451, 465, 520, 555, 561, 631, 634, 642, 646, 658, 688, 695, 703, 709, 709, 713, 723, 763, 774, 780, 798, 807, 816, 834, 848, 853, 855, 863, 866, 869, 874, 877, 903, 919, 972, 1002, 1008, 1039, 1084, 1091, 1100, 1115, 1147, 1170, 1173, 1174, 1188, 1195, 1225, 1257, 1287, 1290, 1291, 1291, 1297, 1298, 1300, 1358, 1369, 1393, 1407, 1431, 1452, 1457, 1457, 1461, 1464, 1464, 1468, 1470, 1472, 1483, 1485, 1512, 1513, 1583, 1594, 1612, 1641, 2979, 3024, 3028, 3028, 3031, 3034, 3041, 3104, 3105, 3106, 3110, 3111, 3115, 3116, 3117, 3118, 3122, 3124, 3132, 3167, 3198, 3247, 3284, 3503, 3592
Zero-point energy: 1017 kJ/mol
Entropy at 298.15 K (vibrations below 60 cm^-1 counted as 60): 779.0 J/(mol K)
Rotational constants (GHz): 0.271, 0.170, 0.139

49
C[Si](C)(C)c1cc(S(=O)(=O)C[Si](C)(C)c2ccnc(CN)n2)co1
C 0.4363 -3.4663 1.5797
Si 1.0553 -3.1961 -0.1550
C 2.8649 -2.7547 -0.1939
C 0.7604 -4.6973 -1.2220
C 0.0162 -1.8012 -0.8530
C -1.0700 -1.1372 -0.3668
C -1.5331 -0.2850 -1.4209
S -2.9379 0.7384 -1.4833
O -4.0549 -0.0031 -0.9802
O -2.9864 1.3024 -2.8042
C -2.5893 2.0425 -0.3483
Si -0.9997 3.0313 -0.5965
C -0.6767 3.4773 -2.3693
C -1.1284 4.5367 0.4901
C 0.3879 1.9444 0.0739
C 1.5504 1.6099 -0.6143
C 2.4649 0.7931 0.0330
N 2.2576 0.3195 1.2620
C 1.1102 0.6778 1.8446
C 0.8441 0.1472 3.2258
N -0.5591 -0.2342 3.3515
N 0.1783 1.4738 1.3197
C -0.7001 -0.4852 -2.4756
O 0.2394 -1.3932 -2.1612
H 1.0954 -4.1494 2.1179
H 0.3798 -2.5312 2.1389
H -0.5628 -3.9041 1.5706
H 3.1620 -2.4204 -1.1895
H 3.0962 -1.9669 0.5226
H 3.4645 -3.6328 0.0533
H 1.3347 -5.5502 -0.8564
H 1.0627 -4.5072 -2.2526
H -0.2938 -4.9746 -1.2266
H -1.4851 -1.2387 0.6226
H -2.5888 1.6066 0.6530
H -3.4638 2.6933 -0.4345
H -0.5816 2.5926 -2.9971
H -1.5021 4.0670 -2.7687
H 0.2355 4.0711 -2.4513
H -0.2194 5.1359 0.4269
H -1.9681 5.1657 0.1924
H -1.2682 4.2449 1.5310
H 1.7337 1.9641 -1.6190
H 3.3893 0.4943 -0.4463
H 1.1601 0.9159 3.9427
H 1.4787 -0.7228 3.3812
H -1.1341 0.5636 3.1128
H -0.7665 -0.4822 4.3096
H -0.6886 -0.0754 -3.4692